Heats of reaction, calculated (isolated molecules, 298.15 K, machine-learned potential, ±0.7 kcal/mol):

| reaction | type | heat of reaction (kcal/mol) | Gibbs energy of reaction (kcal/mol) |
| --- | --- | --- | --- |
| O=C(O)C1CCN(O)CC1 + C → CC1CCN(O)CC1 + O=CO | exchange of groups with methane | 8.6 | 6.8 |
| O=C(O)C1CCN(O)CC1 + ClCl → O=C(O)C1(Cl)CCN(O)CC1 + Cl | chlorination of a saturated carbon | -28.2 | -27.2 |
| O=C(O)C1CCN(O)CC1 + CO → COC(=O)C1CCN(O)CC1 + O | esterification with methanol | -4.9 | -3.7 |
| O=C(O)C1CCN(O)CC1 + CN → CNC(=O)C1CCN(O)CC1 + O | condensation of the acid with methylamine | -6.3 | -5.8 |
| O=C(O)C1CCN(S)CC1 + C → CC1CCN(S)CC1 + O=CO | exchange of groups with methane | 13.1 | 11.1 |
| O=C(O)C1CCN(S)CC1 + ClCl → O=C(O)C1CCN(S)C(Cl)C1 + Cl | chlorination of a saturated carbon | -35.2 | -34.4 |
| O=C(O)C1CCN(S)CC1 + CO → COC(=O)C1CCN(S)CC1 + O | esterification with methanol | -5.0 | -3.8 |
| O=C(O)C1CCN(S)CC1 + CN → CNC(=O)C1CCN(S)CC1 + O | condensation of the acid with methylamine | -5.3 | -4.6 |
| O=C(O)C1CCN([N+](=O)[O-])CC1 + ClCl → O=C(O)C1CCN([N+](=O)[O-])C(Cl)C1 + Cl | chlorination of a saturated carbon | -31.6 | -31.4 |
| O=C(O)C1CCN([N+](=O)[O-])CC1 + CN → CNC(=O)C1CCN([N+](=O)[O-])CC1 + O | condensation of the acid with methylamine | -6.3 | -6.3 |
| O=C(O)C1CCN([N+](=O)[O-])CC1 → O=[N+]([O-])N1CCCCC1 + O=C=O | loss of carbon dioxide | -6.2 | -17.0 |
| O=C(O)C1CCN([N+](=O)[O-])CC1 + ClCl → O=C(O)C1(Cl)CCN([N+](=O)[O-])CC1 + Cl | chlorination of a saturated carbon | -28.0 | -27.3 |
| O=C(O)N1CCC(C(F)(F)F)CC1 + ClCl → O=C(O)N1CCC(C(F)(F)F)C(Cl)C1 + Cl | chlorination of a saturated carbon | -26.9 | -26.1 |
| O=C(O)N1CCC(C(F)(F)F)CC1 + C → CC1CCN(C(=O)O)CC1 + FC(F)F | exchange of groups with methane | 8.7 | 6.9 |
| O=C(O)N1CCC(C(F)(F)F)CC1 + CO → COC(=O)N1CCC(C(F)(F)F)CC1 + O | esterification with methanol | -4.1 | -2.8 |
| O=C(O)N1CCC(C(F)(F)F)CC1 + CN → CNC(=O)N1CCC(C(F)(F)F)CC1 + O | condensation of the acid with methylamine | 1.1 | 1.9 |
| O=C(O)N1CCC(C2CC2)CC1 + CO → COC(=O)N1CCC(C2CC2)CC1 + O | esterification with methanol | -3.9 | -2.6 |
| O=C(O)N1CCC(C2CC2)CC1 + CN → CNC(=O)N1CCC(C2CC2)CC1 + O | condensation of the acid with methylamine | -2.3 | -1.3 |
| O=C(O)N1CCC(C2CC2)CC1 + [H][H] → CC(C)C1CCN(C(=O)O)CC1 | opening of the three-membered ring with hydrogen | -35.8 | -27.8 |
| O=C(O)N1CCC(C2CC2)CC1 + [H][H] → CCCC1CCN(C(=O)O)CC1 | opening of the three-membered ring with hydrogen | -35.3 | -27.7 |
| O=C(O)N1CCC(CO)CC1 + C → CC1CCN(C(=O)O)CC1 + CO | exchange of groups with methane | 5.4 | 3.5 |
| O=C(O)N1CCC(CO)CC1 → O=CC1CCN(C(=O)O)CC1 + [H][H] | loss of hydrogen from the alcohol | 17.6 | 8.8 |
| O=C(O)N1CCC(CO)CC1 + ClCl → O=C(O)N1CCC(C(O)Cl)CC1 + Cl | chlorination of a saturated carbon | -34.4 | -33.5 |
| O=C(O)N1CCC(CO)CC1 + ClCl → O=C(O)N1CCC(CO)CC1Cl + Cl | chlorination of a saturated carbon | -32.6 | -32.0 |
| O=C(O)N1CCC(Cc2ccccc2)CC1 + ClCl → O=C(O)N1CCC(C(Cl)c2ccccc2)CC1 + Cl | chlorination of a saturated carbon | -29.7 | -29.0 |
| O=C(O)N1CCC(Cc2ccccc2)CC1 + O[N+](=O)[O-] → O=C(O)N1CCC(Cc2ccc([N+](=O)[O-])cc2)CC1 + O | nitration of the aromatic ring with nitric acid | -30.7 | -29.0 |
| O=C(O)N1CCC(Cc2ccccc2)CC1 + ClCl → O=C(O)N1CCC(Cl)(Cc2ccccc2)CC1 + Cl | chlorination of a saturated carbon | -32.7 | -31.4 |
| O=C(O)N1CCC(Cc2ccccc2)CC1 + CN → CNC(=O)N1CCC(Cc2ccccc2)CC1 + O | condensation of the acid with methylamine | -2.7 | -1.5 |
| O=C(O)N1CCC(Cl)CC1 + O → O=C(O)N1CCC(O)CC1 + Cl | exchange of chlorine for hydroxyl | 5.3 | 5.7 |
| O=C(O)N1CCC(Cl)CC1 + ClCl → O=C(O)N1CCC(Cl)CC1Cl + Cl | chlorination of a saturated carbon | -29.1 | -28.4 |
| O=C(O)N1CCC(Cl)CC1 + ClCl → O=C(O)N1CCC(Cl)(Cl)CC1 + Cl | chlorination of a saturated carbon | -29.0 | -28.0 |
| O=C(O)N1CCC(Cl)CC1 + CN → CNC(=O)N1CCC(Cl)CC1 + O | condensation of the acid with methylamine | -3.3 | -2.1 |